Computed reaction enthalpies from bond strengths (isolated molecules, 298.15 K, bond dissociation enthalpies in kcal/mol, ±0.5 kcal/mol)

C=CC(O)SC + S -> CSC(O)S + C=C
Broken: C-C in C=CC(O)SC 95.0, S-H in S 90.9
Formed: C-S in CSC(O)S 68.1, C-H in C=C 110.5
ΔH = 185.9 - 178.6 = 7.3 kcal/mol

C=CC(O)[N+](=O)[O-] + S -> C=CS + O=[N+]([O-])CO
Broken: C-C in C=CC(O)[N+](=O)[O-] 89.2, S-H in S 90.9
Formed: C-S in C=CS 86.2, C-H in O=[N+]([O-])CO 87.0
ΔH = 180.1 - 173.2 = 6.9 kcal/mol

C=CC(O)c1ccc(OC)cc1 + Cl -> C=CC(O)c1ccc(OCCl)cc1 + [H][H]
Broken: C-H in C=CC(O)c1ccc(OC)cc1 97.5, Cl-H in Cl 103.0
Formed: C-Cl in C=CC(O)c1ccc(OCCl)cc1 82.6, H-H in [H][H] 104.1
ΔH = 200.5 - 186.7 = 13.8 kcal/mol

C=CC(O)c1ccco1 + ClCl -> C=CC(O)c1ccc(Cl)o1 + Cl
Broken: C-H in C=CC(O)c1ccco1 119.7, Cl-Cl in ClCl 57.8
Formed: C-Cl in C=CC(O)c1ccc(Cl)o1 100.7, H-Cl in Cl 103.0
ΔH = 177.5 - 203.7 = -26.2 kcal/mol

C=CC(O)c1ccncc1 + C -> CC(O)c1ccncc1 + C=C
Broken: C-C in C=CC(O)c1ccncc1 84.9, C-H in C 104.7
Formed: C-C in CC(O)c1ccncc1 75.3, C-H in C=C 110.5
ΔH = 189.6 - 185.8 = 3.8 kcal/mol

C=CCC=CC(O)C1CCC1 + [H][H] -> OCC1CCC1 + C=CCC=C
Broken: C-C in C=CCC=CC(O)C1CCC1 97.2, H-H in [H][H] 104.1
Formed: C-H in OCC1CCC1 93.8, C-H in C=CCC=C 111.2
ΔH = 201.3 - 205.0 = -3.7 kcal/mol